## Deprotonation enthalpies (computed, gas phase, 298.15 K, from a machine-learned potential, ±0.02 eV)

### O=C1OCC(F)C1OC(F)(F)F

| ion formed | atom | deprotonation enthalpy (eV) |
| --- | --- | --- |
| O=C1OCC(F)[C-]1OC(F)(F)F | C | 14.743 |

### C=CC(NC=CC=O)N(C)C

| ion formed | atom | deprotonation enthalpy (eV) |
| --- | --- | --- |
| C=CC([N-]C=CC=O)N(C)C | N | 15.092 |